# Calculated bond lengths and angles (gas phase, atoms numbered as in the SMILES, hydrogens last)

## CCN(C)C[C@H]1CCO[C@H]1OC(=O)[C@H]1C[C@@H](C)N[C@@H]2CC[C@@H]21

bond: length (Å)
C1-C2: 1.519
C2-N3: 1.460
N3-C4: 1.452
N3-C5: 1.456
C5-C6: 1.518
C6-C7: 1.527
C7-C8: 1.526
C8-O9: 1.442
O9-C10: 1.387
C10-O11: 1.440
O11-C12: 1.351
C12=O13: 1.204
C12-C14: 1.507
C14-C15: 1.525
C15-C16: 1.522
C16-C17: 1.516
C16-N18: 1.458
N18-C19: 1.442
C19-C20: 1.556
C20-C21: 1.548
C21-C22: 1.546
C10-C6: 1.522
C22-C14: 1.537
C22-C19: 1.541
C1-H23: 1.089
C1-H24: 1.089
C1-H25: 1.088
C2-H26: 1.103
C2-H27: 1.091
C4-H28: 1.088
C4-H29: 1.088
C4-H30: 1.102
C5-H31: 1.087
C5-H32: 1.105
C6-H33: 1.092
C7-H34: 1.086
C7-H35: 1.090
C8-H36: 1.090
C8-H37: 1.089
C10-H38: 1.086
C14-H39: 1.092
C15-H40: 1.092
C15-H41: 1.092
C16-H42: 1.102
C17-H43: 1.090
C17-H44: 1.091
C17-H45: 1.089
N18-H46: 1.012
C19-H47: 1.091
C20-H48: 1.089
C20-H49: 1.088
C21-H50: 1.088
C21-H51: 1.089
C22-H52: 1.091

angle: value (degrees)
C1-C2-N3: 113.4
C2-N3-C4: 109.7
C2-N3-C5: 110.9
C4-N3-C5: 110.9
N3-C5-C6: 112.7
C5-C6-C7: 114.8
C5-C6-C10: 114.7
C7-C6-C10: 100.7
C6-C7-C8: 102.4
C7-C8-O9: 106.5
C8-O9-C10: 109.6
O9-C10-O11: 110.2
O9-C10-C6: 106.0
O11-C10-C6: 107.1

## O=C1OC[C@H](CCl)[C@H]1c1ccco1

bond: length (Å)
O1=C2: 1.194
C2-O3: 1.352
O3-C4: 1.435
C4-C5: 1.525
C5-C6: 1.509
C6-Cl7: 1.788
C5-C8: 1.533
C8-C9: 1.483
C9:C10: 1.355
C10:C11: 1.434
C11:C12: 1.352
C12:O13: 1.364
C8-C2: 1.525
O13:C9: 1.367
C4-H14: 1.092
C4-H15: 1.084
C5-H16: 1.091
C6-H17: 1.088
C6-H18: 1.084
C8-H19: 1.098
C10-H20: 1.074
C11-H21: 1.075
C12-H22: 1.074

angle: value (degrees)
O1-C2-O3: 122.6
O1-C2-C8: 128.2
O3-C2-C8: 109.2
C2-O3-C4: 110.7
O3-C4-C5: 105.5
C4-C5-C6: 113.7
C4-C5-C8: 101.1
C6-C5-C8: 113.6
C5-C6-Cl7: 110.6
C5-C8-C9: 115.9
C5-C8-C2: 102.5
C9-C8-C2: 113.4
C8-C9-C10: 134.6
C8-C9-O13: 115.0

## C[S@](=O)[C@H]1COC(=O)[C@H]1C(N)=O

bond: length (Å)
C1-S2: 1.793
S2=O3: 1.484
S2-C4: 1.865
C4-C5: 1.520
C5-O6: 1.443
O6-C7: 1.338
C7=O8: 1.201
C7-C9: 1.523
C9-C10: 1.523
C10-N11: 1.341
C10=O12: 1.220
C9-C4: 1.523
C1-H13: 1.086
C1-H14: 1.089
C1-H15: 1.087
C4-H16: 1.086
C5-H17: 1.089
C5-H18: 1.086
C9-H19: 1.096
N11-H20: 1.004
N11-H21: 1.009

angle: value (degrees)
C1-S2-O3: 106.1
C1-S2-C4: 96.6
O3-S2-C4: 106.0
S2-C4-C5: 108.0
S2-C4-C9: 111.5
C5-C4-C9: 101.5
C4-C5-O6: 105.5
C5-O6-C7: 110.8
O6-C7-O8: 122.9
O6-C7-C9: 109.4
O8-C7-C9: 127.8
C7-C9-C10: 117.5
C7-C9-C4: 102.9
C10-C9-C4: 115.4

## C[S@](=O)[C@H]1COC(=O)[C@@H]1C(N)=O

bond: length (Å)
C1-S2: 1.797
S2=O3: 1.484
S2-C4: 1.819
C4-C5: 1.528
C5-O6: 1.440
O6-C7: 1.341
C7=O8: 1.200
C7-C9: 1.520
C9-C10: 1.527
C10-N11: 1.349
C10=O12: 1.216
C9-C4: 1.518
C1-H13: 1.089
C1-H14: 1.087
C1-H15: 1.088
C4-H16: 1.089
C5-H17: 1.090
C5-H18: 1.085
C9-H19: 1.096
N11-H20: 1.008
N11-H21: 1.004

angle: value (degrees)
C1-S2-O3: 106.9
C1-S2-C4: 96.5
O3-S2-C4: 105.4
S2-C4-C5: 112.2
S2-C4-C9: 109.6
C5-C4-C9: 103.2
C4-C5-O6: 106.4
C5-O6-C7: 111.3
O6-C7-O8: 122.8
O6-C7-C9: 110.0
O8-C7-C9: 127.2
C7-C9-C10: 114.8
C7-C9-C4: 104.2
C10-C9-C4: 113.3